# Enthalpies of isomers, calculated (gas phase, 298.15 K, ±0.01 eV)

## C7H11NO4S

| isomer | enthalpy above the lowest of these (eV) |
| --- | --- |
| C=C[C@@H](O/C=C\C(N)=O)S(C)(=O)=O | 0.010 |
| C=C[C@@H](O/C=C/C(N)=O)S(C)(=O)=O | 0.000 |

## C13H15FO

| isomer | enthalpy above the lowest of these (eV) |
| --- | --- |
| CO[C@@H]1C=CCC[C@@H]1c1ccc(F)cc1 | 0.014 |
| CO[C@@H]1C=CCC[C@H]1c1ccc(F)cc1 | 0.000 |

## C9H10ClN

| isomer | enthalpy above the lowest of these (eV) |
| --- | --- |
| Nc1ccc(/C=C\CCl)cc1 | 0.062 |
| Nc1ccc(/C=C/CCl)cc1 | 0.000 |

## C8H10O4S

| isomer | enthalpy above the lowest of these (eV) |
| --- | --- |
| C=C[C@@H](S/C=C/OC(C)=O)C(=O)O | 0.015 |
| C=C[C@@H](S/C=C\OC(C)=O)C(=O)O | 0.000 |

## C16H19N3OS

| isomer | enthalpy above the lowest of these (eV) |
| --- | --- |
| O[C@@H]([C@H]1Cc2ccccc2CCN1)n1cnc2c1SCC2 | 0.043 |
| O[C@@H]([C@@H]1Cc2ccccc2CCN1)n1cnc2c1SCC2 | 0.000 |

## C13H23NO2S2

| isomer | enthalpy above the lowest of these (eV) |
| --- | --- |
| CC[C@@H]1CC[C@H](S(=O)(=O)CSC#N)C[C@H]1C(C)C | 0.110 |
| CC[C@@H]1CC[C@@H](S(=O)(=O)CSC#N)C[C@@H]1C(C)C | 0.107 |
| CC[C@@H]1CC[C@H](S(=O)(=O)CSC#N)C[C@@H]1C(C)C | 0.063 |
| CC[C@@H]1CC[C@@H](S(=O)(=O)CSC#N)C[C@H]1C(C)C | 0.000 |

## C6H7F3O3

| isomer | enthalpy above the lowest of these (eV) |
| --- | --- |
| O=C(O)CC/C(O)=C/C(F)(F)F | 0.041 |
| O=C(O)CC/C(O)=C\C(F)(F)F | 0.000 |

## C8H10O2

| isomer | enthalpy above the lowest of these (eV) |
| --- | --- |
| C#C[C@@H]1CC[C@@H]1CC(=O)O | 0.003 |
| C#C[C@@H]1CC[C@H]1CC(=O)O | 0.000 |